## Electron affinities of radicals (computed, gas phase, 298.15 K, from a machine-learned potential, ±0.02 eV)

radical: anion, electron affinity (eV)
[CH2]C(=O)CC(Br)CCc1cccs1: [CH2-]C(=O)CC(Br)CCc1cccs1, 2.367
C=CC1=CC(=O)[N]C=C1: C=Cc1cc[n-]c(=O)c1, 2.812